**Conformers, calculated (isolated molecules, atoms numbered as in the SMILES, hydrogens last, ±0.1 kcal/mol)**

CC(=O)N[C@@]12CCC[C@@H]1[C@@H](C)[C@@]2(O)[C@H](C)[C@@H]1C[C@H]2CCS[C@H]2N1

conformer: shape, relative energy (kcal/mol)
- 1: C1-C2-N4-C5 -171°; C2-N4-C5-C6 42°; C10-C12-O13-H39 173°; C10-C12-C14-C15 -72°; C12-C14-C16-C17 168°; hydrogen bond O13-H···N23 1.87 Å; hydrogen bond N23-H···O3 2.20 Å, 0.00
- 2: C1-C2-N4-C5 180°; C2-N4-C5-C6 -68°; C10-C12-O13-H39 171°; C10-C12-C14-C15 -63°; C12-C14-C16-C17 -160°; hydrogen bond O13-H···N23 1.97 Å, 2.54
- 3: C1-C2-N4-C5 -177°; C2-N4-C5-C6 -68°; C10-C12-O13-H39 160°; C10-C12-C14-C15 -66°; C12-C14-C16-C17 -169°; hydrogen bond O13-H···N23 1.90 Å, 3.96
- 4: C1-C2-N4-C5 171°; C2-N4-C5-C6 -80°; C10-C12-O13-H39 -167°; C10-C12-C14-C15 -73°; C12-C14-C16-C17 170°; hydrogen bond O13-H···N23 2.09 Å, 4.24
- 5: C1-C2-N4-C5 -176°; C2-N4-C5-C6 -66°; C10-C12-O13-H39 -161°; C10-C12-C14-C15 -169°; C12-C14-C16-C17 -137°; hydrogen bond N4-H···N23 1.94 Å, 4.42

CC(=O)N[C@@]12CCC[C@@H]1[C@H](C)[C@@]2(O)[C@H](C)[C@H]1C[C@H]2CCS[C@@H]2N1

- 1: C1-C2-N4-C5 173°; C2-N4-C5-C6 -69°; C10-C12-O13-H39 -46°; C10-C12-C14-C15 -55°; C12-C14-C16-C17 178°; hydrogen bond N4-H···N23 1.89 Å, 0.00
- 2: C1-C2-N4-C5 172°; C2-N4-C5-C6 -69°; C10-C12-O13-H39 47°; C10-C12-C14-C15 -56°; C12-C14-C16-C17 175°; hydrogen bond N4-H···N23 1.88 Å, 0.77
- 3: C1-C2-N4-C5 173°; C2-N4-C5-C6 -68°; C10-C12-O13-H39 -136°; C10-C12-C14-C15 -55°; C12-C14-C16-C17 180°; hydrogen bond N4-H···N23 1.92 Å, 1.36
- 4: C1-C2-N4-C5 173°; C2-N4-C5-C6 -69°; C10-C12-O13-H39 100°; C10-C12-C14-C15 47°; C12-C14-C16-C17 -177°; hydrogen bond O13-H···N23 1.77 Å, 3.91
- 5: C1-C2-N4-C5 176°; C2-N4-C5-C6 -159°; C10-C12-O13-H39 134°; C10-C12-C14-C15 -52°; C12-C14-C16-C17 -59°; hydrogen bond O13-H···N23 1.82 Å, 4.18

CC(=O)N[C@@]12CCC[C@@H]1[C@H](C)[C@]2(O)[C@@H](C)[C@@H]1C[C@@H]2CCS[C@@H]2N1

- 1: C1-C2-N4-C5 -175°; C2-N4-C5-C6 -157°; C10-C12-O13-H39 61°; C10-C12-C14-C15 66°; C12-C14-C16-C17 -175°; hydrogen bond O13-H···O3 1.88 Å, 0.00
- 2: C1-C2-N4-C5 173°; C2-N4-C5-C6 -84°; C10-C12-O13-H39 113°; C10-C12-C14-C15 62°; C12-C14-C16-C17 178°; hydrogen bond N4-H···N23 2.14 Å, 1.47
- 3: C1-C2-N4-C5 177°; C2-N4-C5-C6 -81°; C10-C12-O13-H39 97°; C10-C12-C14-C15 68°; C12-C14-C16-C17 101°; hydrogen bond N4-H···N23 2.12 Å, 2.29
- 4: C1-C2-N4-C5 173°; C2-N4-C5-C6 -157°; C10-C12-O13-H39 60°; C10-C12-C14-C15 72°; C12-C14-C16-C17 -79°; hydrogen bond O13-H···O3 1.82 Å, 2.65
- 5: C1-C2-N4-C5 -179°; C2-N4-C5-C6 109°; C10-C12-O13-H39 162°; C10-C12-C14-C15 68°; C12-C14-C16-C17 177°; hydrogen bond O13-H···O3 1.85 Å; hydrogen bond N23-H···O3 2.07 Å, 4.65

NC[C@@H](Cl)CS

- 1: H7-N1-C2-C3 -176°; N1-C2-C3-Cl4 -70°; C2-C3-C5-S6 62°; C3-C5-S6-H14 -79°, 0.00
- 2: H7-N1-C2-C3 88°; N1-C2-C3-Cl4 -179°; C2-C3-C5-S6 -52°; C3-C5-S6-H14 -59°, 0.88
- 3: H7-N1-C2-C3 -59°; N1-C2-C3-Cl4 60°; C2-C3-C5-S6 171°; C3-C5-S6-H14 62°, 1.01
- 4: H7-N1-C2-C3 176°; N1-C2-C3-Cl4 65°; C2-C3-C5-S6 173°; C3-C5-S6-H14 62°, 1.21
- 5: H7-N1-C2-C3 -55°; N1-C2-C3-Cl4 62°; C2-C3-C5-S6 67°; C3-C5-S6-H14 73°, 1.22